**Vibrations, computed (gas phase, harmonic)**

CC(=O)OC[C@@H]([SiH3])Br, C4H9BrO2Si:

Vibrational wavenumbers, cm⁻¹: 38, 53, 85, 90, 139, 166, 177, 246, 321, 378, 463, 513, 609, 632, 656, 680, 827, 856, 934, 956, 963, 985, 1008, 1062, 1074, 1109, 1152, 1247, 1282, 1336, 1406, 1426, 1479, 1482, 1487, 1797, 2248, 2268, 2288, 3060, 3067, 3117, 3137, 3143, 3184
Zero-point energy: 78.1 kcal/mol
Entropy at 298.15 K (vibrations below 60 cm^-1 counted as 60): 438.2 J/(mol K)
Rotational constants (GHz): 1.611, 0.705, 0.537

CC(Br)Br, C2H4Br2:

Vibrational wavenumbers, cm⁻¹: 171, 259, 283, 341, 558, 638, 983, 1069, 1102, 1199, 1293, 1417, 1488, 1494, 3048, 3131, 3142, 3166
Zero-point energy: 35.4 kcal/mol
Entropy at 298.15 K (vibrations below 60 cm^-1 counted as 60): 326.0 J/(mol K)
Rotational constants (GHz): 5.297, 1.237, 1.032

C[C@@H](Br)C(C)(C)C, C6H13Br:

Vibrational wavenumbers, cm⁻¹: 61, 183, 214, 237, 253, 263, 280, 297, 342, 377, 384, 442, 504, 637, 737, 885, 952, 954, 964, 993, 1023, 1049, 1094, 1118, 1201, 1258, 1266, 1299, 1364, 1400, 1405, 1416, 1432, 1484, 1491, 1494, 1497, 1506, 1514, 1518, 1528, 3030, 3032, 3039, 3051, 3085, 3102, 3107, 3110, 3119, 3124, 3130, 3131, 3142
Zero-point energy: 112.3 kcal/mol
Entropy at 298.15 K (vibrations below 60 cm^-1 counted as 60): 392.1 J/(mol K)
Rotational constants (GHz): 2.689, 1.148, 0.990